Geometry and vibrations (computed, isolated molecules, Å, at the energy minimum)

**COc1cnc[nH]1, C4H6N2O**

13
C4H6N2O
C 0.3664 1.1059 -0.1236
H 0.5278 -0.3099 2.3352
C -0.0361 -0.1986 -0.1948
N 0.6792 1.5582 -1.3958
H -0.8085 -1.4447 2.6511
N 0.0272 -0.5548 -1.5124
C 0.4670 0.5481 -2.1937
H 0.4511 1.7377 0.7407
H 0.6072 0.5433 -3.2600
O -0.4465 -1.1180 0.6963
H -1.1591 0.2158 2.1108
C -0.4698 -0.6252 2.0279
H -0.2059 -1.4577 -1.8818

Frequencies (harmonic, cm-1): 100, 201, 236, 320, 478, 484, 667, 673, 674, 784, 803, 921, 1020, 1085, 1103, 1129, 1189, 1222, 1275, 1290, 1400, 1467, 1481, 1501, 1516, 1537, 1643, 3031, 3101, 3170, 3266, 3277, 3679
Zero-point energy: 2.834 eV
Entropy at 298.15 K (vibrations below 60 cm^-1 counted as 60): 329.6 J/(mol K)
Rotational constants (GHz): 7.751, 2.102, 1.671

**C=CC/C=C(/CC=C)C1CC1, C11H16**

27
C11H16
H 1.2919 -0.3062 -2.0449
H -1.9775 -1.6061 -0.4285
H -1.2499 1.9368 2.2379
C -0.7111 1.8358 1.2909
H 1.6573 -0.9085 0.9482
H -1.5016 2.1396 -1.3572
C -1.3616 3.0637 -0.8124
H -1.5343 3.9894 -1.3419
H 2.8232 1.1586 0.2132
H -0.5183 -1.8618 -1.3911
H 2.8052 -0.9155 -1.2316
C 0.2594 -3.8759 0.0718
C -0.5188 -2.8728 0.4736
C 1.8980 -0.3364 -1.1509
C 1.9056 0.8966 -0.2923
C -0.8904 -1.6935 -0.3777
H 0.5039 -4.6988 0.7280
C 1.1728 -0.3306 0.1708
H 1.3125 1.7335 -0.6296
C -0.9873 3.0635 0.4662
C -1.1227 0.5505 0.6432
H 0.3481 1.8114 1.5511
H 0.6689 -3.8973 -0.9299
C -0.3163 -0.4075 0.1700
H -0.8546 4.0120 0.9753
H -2.1941 0.3913 0.5614
H -0.9083 -2.8717 1.4866

Frequencies (harmonic, cm-1): 42, 53, 65, 95, 107, 132, 182, 218, 268, 308, 343, 365, 432, 533, 543, 578, 623, 707, 727, 802, 829, 859, 915, 916, 925, 934, 938, 948, 960, 980, 1021, 1025, 1051, 1056, 1089, 1101, 1119, 1132, 1140, 1180, 1207, 1227, 1248, 1260, 1310, 1323, 1325, 1341, 1371, 1436, 1449, 1454, 1473, 1479, 1481, 1516, 1688, 1689, 1716, 3024, 3029, 3078, 3078, 3132, 3139, 3139, 3142, 3143, 3147, 3149, 3153, 3226, 3234, 3238, 3240
Zero-point energy: 6.480 eV
Entropy at 298.15 K (vibrations below 60 cm^-1 counted as 60): 460.7 J/(mol K)
Rotational constants (GHz): 1.811, 0.646, 0.545

**C=CC/C=C(\CC=C)C1CC1, C11H16**

27
C11H16
H 0.4847 0.2564 2.4113
H 1.9700 -0.1129 -0.6995
H -1.6526 0.7784 -0.7281
C 0.9578 0.2644 -0.7955
H -2.5506 1.3169 2.6483
H 2.3732 -1.3329 2.5226
H -0.1223 -2.4363 1.0522
C -2.0365 2.1415 2.1713
H -0.2703 1.4696 -2.0858
C 0.3567 -0.2312 -3.1948
H 0.0760 -2.2301 -3.7821
H -0.8750 2.8177 0.5698
H 0.2502 0.1389 -4.2087
C 0.1541 0.1756 0.2702
C 0.2574 -1.5403 -2.9710
C 0.6057 -0.4060 1.5628
C -1.3891 1.9745 1.0193
C 0.6029 0.8167 -2.1420
H 0.3539 -1.9496 -1.9745
C -1.2750 0.6680 0.2884
H -0.0017 -2.1317 2.8472
H -2.0717 3.1026 2.6636
C 1.7329 -1.3867 1.6556
H 1.4206 1.4561 -2.4859
H 2.2290 -1.6834 0.7444
C 0.3169 -1.8586 1.8528
H -1.8973 -0.0776 0.7881

Frequencies (harmonic, cm-1): 16, 34, 62, 77, 82, 122, 185, 211, 275, 295, 350, 434, 441, 480, 547, 582, 616, 679, 766, 800, 829, 865, 898, 923, 928, 933, 935, 944, 955, 986, 1019, 1023, 1031, 1048, 1078, 1082, 1124, 1139, 1141, 1182, 1203, 1228, 1239, 1275, 1305, 1324, 1324, 1345, 1376, 1424, 1447, 1454, 1471, 1474, 1504, 1516, 1688, 1689, 1723, 3028, 3041, 3064, 3093, 3139, 3139, 3143, 3147, 3148, 3151, 3154, 3155, 3228, 3234, 3240, 3242
Zero-point energy: 6.477 eV
Entropy at 298.15 K (vibrations below 60 cm^-1 counted as 60): 465.9 J/(mol K)
Rotational constants (GHz): 1.240, 0.769, 0.543

**C[C@]1(NO)CNCc2ccncc21, C9H13N3O**

26
C9H13N3O
H 1.1716 1.8341 -2.1789
H -0.9387 -1.5013 2.2582
C -0.5683 -0.4779 2.2184
C -1.4833 -1.3347 -0.4921
H 2.9317 -1.2634 1.8505
H -1.4226 0.1979 2.2370
H 0.0345 -0.3096 3.1078
H -1.0226 1.1160 -3.3306
O 2.0091 -1.4133 2.0646
C -0.3553 0.5874 -1.3528
C 0.6400 1.7161 -1.2349
C -1.1313 0.4329 -2.4980
N 1.6041 1.5560 -0.1600
H 0.9233 -2.1148 0.6092
N 1.3575 -1.2153 0.7962
H 1.6427 1.1406 1.8875
H 0.1682 1.9008 1.2981
C -0.5420 -0.3198 -0.3088
H -2.6424 -0.7530 -3.4592
H 0.0900 2.6469 -1.0657
H 2.2496 0.8159 -0.4118
N -2.2227 -1.4982 -1.5891
C -2.0376 -0.6127 -2.5726
C 0.9304 1.1539 1.0629
H -1.6581 -2.0591 0.2944
C 0.2722 -0.2253 0.9696

Frequencies (harmonic, cm-1): 69, 98, 131, 188, 226, 245, 277, 292, 323, 348, 360, 386, 414, 455, 480, 552, 568, 628, 659, 740, 756, 819, 823, 842, 877, 930, 950, 956, 958, 988, 998, 1035, 1061, 1086, 1119, 1166, 1167, 1194, 1223, 1239, 1258, 1265, 1291, 1325, 1349, 1355, 1372, 1397, 1410, 1444, 1477, 1480, 1490, 1500, 1511, 1513, 1527, 1610, 1641, 3020, 3040, 3047, 3088, 3100, 3123, 3138, 3166, 3169, 3186, 3467, 3505, 3840
Zero-point energy: 5.997 eV
Entropy at 298.15 K (vibrations below 60 cm^-1 counted as 60): 432.6 J/(mol K)
Rotational constants (GHz): 1.324, 0.698, 0.533

**C[C@H](c1cnccn1)N1CNC[C@H](P(C)C)C1, C12H21N4P**

38
C12H21N4P
H 2.7670 1.1580 1.3499
H 3.0768 2.5996 -0.1553
H -0.6124 -1.1030 1.5743
P -0.6557 -3.1077 0.1913
H -2.7315 -1.8000 0.4278
H 1.9835 3.5901 -1.1118
C -1.1864 2.3167 -0.4281
H 1.2158 -2.4821 2.5117
H 1.0660 -1.0499 -0.9762
H -1.4657 3.0055 -4.0854
H -1.8727 -4.7122 1.5351
N -0.2042 2.3351 -2.5950
H 1.5538 -0.1927 2.7738
H -3.3881 3.4025 -2.5379
C 0.1018 -1.5653 0.8825
C 1.2307 1.6105 -0.7755
C 2.0294 2.8345 -0.3297
C 1.3994 -1.8658 1.6323
H 2.9733 -0.2114 0.2400
H -0.3377 -4.3089 2.2923
C -1.1939 -3.8916 1.7651
H -2.9520 -3.2608 -0.5560
C -2.4443 3.0259 -2.1677
N 2.0969 -0.6567 2.0555
C -1.3775 2.8052 -3.0259
C -0.1086 2.0875 -1.2889
C 0.4061 -0.5710 -0.2309
N 1.0340 0.6394 0.3025
H -0.5106 -0.2886 -0.7476
N -2.3571 2.7827 -0.8572
H 1.6012 3.2509 0.5828
H -2.1693 -1.8518 -1.2568
C -2.2801 -2.4303 -0.3408
H -1.7066 -3.1821 2.4176
H 1.7466 1.1505 -1.6325
H 2.0715 -2.4265 0.9755
H -1.0883 2.0998 0.6267
C 2.2889 0.2639 0.9623

Frequencies (harmonic, cm-1): 26, 32, 39, 66, 99, 118, 136, 187, 195, 204, 211, 231, 250, 267, 289, 307, 314, 327, 339, 404, 416, 443, 464, 516, 568, 608, 616, 660, 689, 727, 782, 785, 802, 825, 834, 865, 872, 894, 900, 915, 941, 965, 971, 978, 992, 1005, 1027, 1033, 1060, 1076, 1096, 1125, 1142, 1166, 1185, 1192, 1203, 1210, 1216, 1231, 1256, 1306, 1314, 1318, 1330, 1341, 1354, 1359, 1373, 1381, 1400, 1412, 1428, 1432, 1466, 1472, 1476, 1485, 1489, 1494, 1500, 1505, 1508, 1513, 1519, 1582, 1622, 2914, 2932, 2953, 3001, 3022, 3024, 3025, 3042, 3087, 3094, 3111, 3112, 3123, 3126, 3127, 3129, 3140, 3177, 3192, 3196, 3512
Zero-point energy: 8.909 eV
Entropy at 298.15 K (vibrations below 60 cm^-1 counted as 60): 558.6 J/(mol K)
Rotational constants (GHz): 0.614, 0.277, 0.210

**C[C@H](c1cnccn1)N1CNC[C@@H](P(C)C)C1, C12H21N4P**

38
C12H21N4P
H 0.6516 -0.3201 2.0718
H -3.4742 -0.8469 -4.9231
C 3.0665 -0.1698 3.6375
C -1.9945 -0.1867 -2.1160
H 1.3152 2.8972 2.3085
H -0.5192 2.6951 -1.0128
N -2.2158 -0.1750 -3.4303
H 2.3626 -2.0366 1.6090
C -2.8516 -0.8641 -1.2436
C 2.0175 -1.3912 0.8022
H -2.6475 -0.8660 -0.1818
H 3.6630 -1.0295 3.3376
H -1.9446 2.4005 -2.0006
C -4.1335 -1.5182 -2.9867
N 1.0600 -2.1354 -0.0078
H 1.6148 1.0483 -0.4816
H 0.3273 1.5961 0.6022
H -4.9963 -2.0573 -3.3538
H 2.1403 -0.5188 4.0983
H -0.2371 -1.8771 -1.6002
C -0.8216 0.6183 -1.6047
N -0.1728 -0.0988 -0.5049
C 1.6794 2.1652 3.0276
C 1.4404 -0.0846 1.3476
C 0.4896 -1.2996 -1.0316
H -0.1335 0.7449 -2.4547
P 2.7463 0.9213 2.1929
H -1.9470 1.9228 -0.2967
N -3.9220 -1.5321 -1.6681
H 0.3128 -2.4778 0.5845
C -3.2888 -0.8457 -3.8573
H 2.2771 2.6989 3.7662
C -1.3331 1.9971 -1.1952
C 0.8159 0.7104 0.2034
H 0.8286 1.7014 3.5301
H 3.6393 0.3879 4.3779
H 1.3018 -1.0073 -1.7167
H 2.8829 -1.1669 0.1710

Frequencies (harmonic, cm-1): 27, 32, 41, 62, 112, 122, 126, 186, 197, 204, 210, 227, 252, 264, 268, 308, 317, 338, 375, 406, 421, 431, 454, 518, 567, 608, 612, 663, 689, 727, 784, 786, 802, 826, 836, 865, 872, 894, 901, 920, 941, 964, 968, 972, 992, 999, 1033, 1041, 1055, 1075, 1102, 1118, 1138, 1170, 1187, 1191, 1196, 1210, 1216, 1239, 1255, 1305, 1314, 1319, 1330, 1339, 1354, 1364, 1370, 1382, 1399, 1410, 1428, 1432, 1466, 1471, 1476, 1485, 1489, 1493, 1499, 1503, 1508, 1513, 1517, 1582, 1623, 2906, 2941, 2953, 3002, 3022, 3024, 3024, 3040, 3096, 3099, 3109, 3111, 3112, 3122, 3127, 3129, 3133, 3177, 3193, 3197, 3512
Zero-point energy: 8.909 eV
Entropy at 298.15 K (vibrations below 60 cm^-1 counted as 60): 558.2 J/(mol K)
Rotational constants (GHz): 1.057, 0.192, 0.179